Conformers (calculated, isolated molecules, atoms numbered as in the SMILES, hydrogens last, from a machine-learned potential, ±0.1 kcal/mol)

CC/C=C\C(=O)OCSC:

{"conformer": "1", "shape": "C1-C2-C3-C4 -93°; C3-C4-C5-O6 10°; C4-C5-O7-C8 -179°; C5-O7-C8-S9 99°; O7-C8-S9-C10 -78°", "delta_e_kcal_per_mol": 0.00}
{"conformer": "2", "shape": "C1-C2-C3-C4 -99°; C3-C4-C5-O6 12°; C4-C5-O7-C8 180°; C5-O7-C8-S9 180°; O7-C8-S9-C10 69°", "delta_e_kcal_per_mol": 0.69}
{"conformer": "3", "shape": "C1-C2-C3-C4 95°; C3-C4-C5-O6 -9°; C4-C5-O7-C8 179°; C5-O7-C8-S9 179°; O7-C8-S9-C10 70°", "delta_e_kcal_per_mol": 0.70}
{"conformer": "4", "shape": "C1-C2-C3-C4 -123°; C3-C4-C5-O6 -2°; C4-C5-O7-C8 179°; C5-O7-C8-S9 176°; O7-C8-S9-C10 69°", "delta_e_kcal_per_mol": 0.80}

CC/C=C/C(=O)OC[Si](C)(C)C:

{"conformer": "1", "shape": "C1-C2-C3-C4 0°; C3-C4-C5-O6 2°; C4-C5-O7-C8 178°; C5-O7-C8-Si9 -94°; O7-C8-Si9-C10 -62°", "delta_e_kcal_per_mol": 0.00}
{"conformer": "2", "shape": "C1-C2-C3-C4 0°; C3-C4-C5-O6 0°; C4-C5-O7-C8 -180°; C5-O7-C8-Si9 179°; O7-C8-Si9-C10 -61°", "delta_e_kcal_per_mol": 0.05}
{"conformer": "3", "shape": "C1-C2-C3-C4 -119°; C3-C4-C5-O6 2°; C4-C5-O7-C8 178°; C5-O7-C8-Si9 -93°; O7-C8-Si9-C10 -63°", "delta_e_kcal_per_mol": 0.12}
{"conformer": "4", "shape": "C1-C2-C3-C4 119°; C3-C4-C5-O6 1°; C4-C5-O7-C8 178°; C5-O7-C8-Si9 -94°; O7-C8-Si9-C10 58°", "delta_e_kcal_per_mol": 0.13}
{"conformer": "5", "shape": "C1-C2-C3-C4 119°; C3-C4-C5-O6 -1°; C4-C5-O7-C8 -180°; C5-O7-C8-Si9 179°; O7-C8-Si9-C10 -61°", "delta_e_kcal_per_mol": 0.19}

CC/C=C\C(=O)OC[Si](C)(C)C:

{"conformer": "1", "shape": "C1-C2-C3-C4 -98°; C3-C4-C5-O6 8°; C4-C5-O7-C8 -179°; C5-O7-C8-Si9 67°; O7-C8-Si9-C10 12°", "delta_e_kcal_per_mol": 0.00}
{"conformer": "2", "shape": "C1-C2-C3-C4 -91°; C3-C4-C5-O6 6°; C4-C5-O7-C8 -178°; C5-O7-C8-Si9 93°; O7-C8-Si9-C10 66°", "delta_e_kcal_per_mol": 0.03}
{"conformer": "3", "shape": "C1-C2-C3-C4 94°; C3-C4-C5-O6 -12°; C4-C5-O7-C8 -178°; C5-O7-C8-Si9 93°; O7-C8-Si9-C10 -55°", "delta_e_kcal_per_mol": 0.04}
{"conformer": "4", "shape": "C1-C2-C3-C4 96°; C3-C4-C5-O6 -11°; C4-C5-O7-C8 -180°; C5-O7-C8-Si9 180°; O7-C8-Si9-C10 180°", "delta_e_kcal_per_mol": 0.14}

CC/C=C/C(=O)OCc1ccc([N+](=O)[O-])cc1:

{"conformer": "1", "shape": "C1-C2-C3-C4 0°; C3-C4-C5-O6 0°; C4-C5-O7-C8 179°; C5-O7-C8-C9 -85°; O7-C8-C9-C10 -84°", "delta_e_kcal_per_mol": 0.00}
{"conformer": "2", "shape": "C1-C2-C3-C4 -118°; C3-C4-C5-O6 2°; C4-C5-O7-C8 178°; C5-O7-C8-C9 -83°; O7-C8-C9-C10 -79°", "delta_e_kcal_per_mol": 0.16}
{"conformer": "3", "shape": "C1-C2-C3-C4 115°; C3-C4-C5-O6 -3°; C4-C5-O7-C8 179°; C5-O7-C8-C9 -86°; O7-C8-C9-C10 -84°", "delta_e_kcal_per_mol": 0.22}
{"conformer": "4", "shape": "C1-C2-C3-C4 -3°; C3-C4-C5-O6 174°; C4-C5-O7-C8 177°; C5-O7-C8-C9 -85°; O7-C8-C9-C10 -82°", "delta_e_kcal_per_mol": 0.64}
{"conformer": "5", "shape": "C1-C2-C3-C4 -1°; C3-C4-C5-O6 0°; C4-C5-O7-C8 -180°; C5-O7-C8-C9 179°; O7-C8-C9-C10 73°", "delta_e_kcal_per_mol": 0.89}

CC/C=C\C(=O)OCc1ccc([N+](=O)[O-])cc1:

{"conformer": "1", "shape": "C1-C2-C3-C4 -95°; C3-C4-C5-O6 10°; C4-C5-O7-C8 -179°; C5-O7-C8-C9 86°; O7-C8-C9-C10 84°", "delta_e_kcal_per_mol": 0.00}
{"conformer": "2", "shape": "C1-C2-C3-C4 -97°; C3-C4-C5-O6 6°; C4-C5-O7-C8 -179°; C5-O7-C8-C9 81°; O7-C8-C9-C10 -106°", "delta_e_kcal_per_mol": 0.02}
{"conformer": "3", "shape": "C1-C2-C3-C4 -102°; C3-C4-C5-O6 14°; C4-C5-O7-C8 179°; C5-O7-C8-C9 -79°; O7-C8-C9-C10 -71°", "delta_e_kcal_per_mol": 0.04}
{"conformer": "4", "shape": "C1-C2-C3-C4 -100°; C3-C4-C5-O6 10°; C4-C5-O7-C8 180°; C5-O7-C8-C9 -180°; O7-C8-C9-C10 7°", "delta_e_kcal_per_mol": 0.68}

CC/C=C\C(=O)OCc1ccco1:

{"conformer": "1", "shape": "C1-C2-C3-C4 -93°; C3-C4-C5-O6 11°; C4-C5-O7-C8 -177°; C5-O7-C8-C9 82°; O7-C8-C9-C10 -93°", "delta_e_kcal_per_mol": 0.00}
{"conformer": "2", "shape": "C1-C2-C3-C4 -107°; C3-C4-C5-O6 9°; C4-C5-O7-C8 178°; C5-O7-C8-C9 -81°; O7-C8-C9-C10 90°", "delta_e_kcal_per_mol": 0.08}
{"conformer": "3", "shape": "C1-C2-C3-C4 -107°; C3-C4-C5-O6 8°; C4-C5-O7-C8 -179°; C5-O7-C8-C9 178°; O7-C8-C9-C10 106°", "delta_e_kcal_per_mol": 0.67}
{"conformer": "4", "shape": "C1-C2-C3-C4 -108°; C3-C4-C5-O6 3°; C4-C5-O7-C8 179°; C5-O7-C8-C9 177°; O7-C8-C9-C10 -108°", "delta_e_kcal_per_mol": 0.70}
{"conformer": "5", "shape": "C1-C2-C3-C4 -98°; C3-C4-C5-O6 -156°; C4-C5-O7-C8 -176°; C5-O7-C8-C9 82°; O7-C8-C9-C10 -97°", "delta_e_kcal_per_mol": 1.16}